**Computed conformers of CSC/N=C/CC(C)C (isolated molecules, atoms numbered as in the SMILES, hydrogens last, machine-learned potential, ±0.4 kJ/mol)**

conformer: shape, energy above the lowest (kJ/mol)
1: C1-S2-C3-N4 65°; S2-C3-N4-C5 109°; N4-C5-C6-C7 112°; C5-C6-C7-C8 173°, 0.0
2: C1-S2-C3-N4 65°; S2-C3-N4-C5 115°; N4-C5-C6-C7 -122°; C5-C6-C7-C8 62°, 1.6
3: C1-S2-C3-N4 -66°; S2-C3-N4-C5 -115°; N4-C5-C6-C7 7°; C5-C6-C7-C8 -166°, 2.3
4: C1-S2-C3-N4 64°; S2-C3-N4-C5 108°; N4-C5-C6-C7 102°; C5-C6-C7-C8 -66°, 3.5
5: C1-S2-C3-N4 73°; S2-C3-N4-C5 -110°; N4-C5-C6-C7 -104°; C5-C6-C7-C8 -56°, 4.3